**Computed tautomers (isolated molecules, 298.15 K, machine-learned potential, ±3 kJ/mol)**

{"tautomer_a": "FC(F)(F)c1nc2ccc(Br)cc2[nH]1", "tautomer_b": "FC(F)(F)c1nc2cc(Br)ccc2[nH]1", "delta_h_a_to_b_kj_per_mol": 0.6, "delta_g_a_to_b_kj_per_mol": 0.6}
{"tautomer_a": "FC(F)(F)c1nc2ccc(C3CC3)cc2[nH]1", "tautomer_b": "FC(F)(F)c1nc2cc(C3CC3)ccc2[nH]1", "delta_h_a_to_b_kj_per_mol": 1.2, "delta_g_a_to_b_kj_per_mol": 1.1}